**Tautomeric equilibria, calculated (gas phase, 298.15 K, from a machine-learned potential, ±0.5 kcal/mol)**

tautomer A: tautomer B, ΔH (A to B) (kcal/mol), ΔG (A to B) (kcal/mol), B at equilibrium (%)
C=C(O)C1CCCCC1Br: CC(=O)C1CCCCC1Br, -11.8, -12.2, >99
CC(O)=C1CCCCC1Br: CC(=O)C1CCCCC1Br, -10.8, -10.5, >99
CN1CCOC(=[N+]([O-])O)C1: CN1CCOC([N+](=O)[O-])C1, -15.8, -15.2, >99